Calculated enthalpies of homolysis (gas phase, 298.15 K, from a machine-learned potential, ±0.03 eV):

**C=Cc1ccc2ccc(C(C)=O)nc2c1**

bond,radicals formed,enthalpy of homolysis (eV)
C-C,vinyl radical ([CH]=C) + CC(=O)c1ccc2cc[c]cc2n1,5.058
C-H,C=Cc1[c]c2nc(C(C)=O)ccc2cc1 + hydrogen atom ([H]),4.998
C-H,C=Cc1ccc2c[c]c(C(C)=O)nc2c1 + hydrogen atom ([H]),4.995
C-H,C=Cc1c[c]c2ccc(C(C)=O)nc2c1 + hydrogen atom ([H]),4.899
C-H,C=Cc1ccc2[c]cc(C(C)=O)nc2c1 + hydrogen atom ([H]),4.874
C-H,C=Cc1[c]cc2ccc(C(C)=O)nc2c1 + hydrogen atom ([H]),4.874
C-H,[CH]=Cc1ccc2ccc(C(C)=O)nc2c1 + hydrogen atom ([H]),4.808
C-H,C=[C]c1ccc2ccc(C(C)=O)nc2c1 + hydrogen atom ([H]),4.454
C-H,[CH2]C(=O)c1ccc2ccc(C=C)cc2n1 + hydrogen atom ([H]),4.144
C-C,C=Cc1ccc2cc[c]nc2c1 + acetyl radical (C[C]=O),4.041
C-C,C=Cc1ccc2ccc([C]=O)nc2c1 + methyl radical ([CH3]),3.844

**C=Cc1ccc2ccc(C(C)C)nc2c1**

bond,radicals formed,enthalpy of homolysis (eV)
C-C,vinyl radical ([CH]=C) + CC(C)c1ccc2cc[c]cc2n1,5.049
C-H,C=Cc1[c]c2nc(C(C)C)ccc2cc1 + hydrogen atom ([H]),4.993
C-H,C=Cc1c[c]c2ccc(C(C)C)nc2c1 + hydrogen atom ([H]),4.885
C-H,C=Cc1ccc2c[c]c(C(C)C)nc2c1 + hydrogen atom ([H]),4.883
C-H,C=Cc1[c]cc2ccc(C(C)C)nc2c1 + hydrogen atom ([H]),4.874
C-H,C=Cc1ccc2[c]cc(C(C)C)nc2c1 + hydrogen atom ([H]),4.863
C-H,[CH]=Cc1ccc2ccc(C(C)C)nc2c1 + hydrogen atom ([H]),4.823
C-H,C=[C]c1ccc2ccc(C(C)C)nc2c1 + hydrogen atom ([H]),4.453
C-H,[CH2]C(C)c1ccc2ccc(C=C)cc2n1 + hydrogen atom ([H]),4.416
C-C,C=Cc1ccc2cc[c]nc2c1 + isopropyl radical (C[CH]C),4.205
C-H,C=Cc1ccc2ccc([C](C)C)nc2c1 + hydrogen atom ([H]),3.734
C-C,C=Cc1ccc2ccc([CH]C)nc2c1 + methyl radical ([CH3]),3.311

**C=Cc1ccc2ccc(C(F)(F)F)cc2n1**

bond,radicals formed,enthalpy of homolysis (eV)
C-F,C=Cc1ccc2ccc([C](F)F)cc2n1 + fluorine atom ([F]),5.122
C-H,C=Cc1ccc2ccc(C(F)(F)F)[c]c2n1 + hydrogen atom ([H]),5.050
C-H,C=Cc1ccc2c[c]c(C(F)(F)F)cc2n1 + hydrogen atom ([H]),4.967
C-H,C=Cc1ccc2[c]cc(C(F)(F)F)cc2n1 + hydrogen atom ([H]),4.915
C-H,C=Cc1c[c]c2ccc(C(F)(F)F)cc2n1 + hydrogen atom ([H]),4.888
C-H,C=Cc1[c]cc2ccc(C(F)(F)F)cc2n1 + hydrogen atom ([H]),4.868
C-C,vinyl radical ([CH]=C) + FC(F)(F)c1ccc2cc[c]nc2c1,4.851
C-H,[CH]=Cc1ccc2ccc(C(F)(F)F)cc2n1 + hydrogen atom ([H]),4.799
C-C,C=Cc1ccc2cc[c]cc2n1 + F[C](F)F,4.788
C-H,C=[C]c1ccc2ccc(C(F)(F)F)cc2n1 + hydrogen atom ([H]),4.568

**C=Cc1ccc2ccc(C(N)=O)cc2n1**

bond,radicals formed,enthalpy of homolysis (eV)
C-H,C=Cc1ccc2[c]cc(C(N)=O)cc2n1 + hydrogen atom ([H]),4.899
C-H,C=Cc1ccc2ccc(C(N)=O)[c]c2n1 + hydrogen atom ([H]),4.898
C-H,C=Cc1c[c]c2ccc(C(N)=O)cc2n1 + hydrogen atom ([H]),4.884
C-H,C=Cc1ccc2c[c]c(C(N)=O)cc2n1 + hydrogen atom ([H]),4.872
C-H,C=Cc1[c]cc2ccc(C(N)=O)cc2n1 + hydrogen atom ([H]),4.864
C-C,vinyl radical ([CH]=C) + NC(=O)c1ccc2cc[c]nc2c1,4.842
N-H,C=Cc1ccc2ccc(C([NH])=O)cc2n1 + hydrogen atom ([H]),4.809
C-H,[CH]=Cc1ccc2ccc(C(N)=O)cc2n1 + hydrogen atom ([H]),4.798
C-H,C=[C]c1ccc2ccc(C(N)=O)cc2n1 + hydrogen atom ([H]),4.564
C-C,C=Cc1ccc2cc[c]cc2n1 + N[C]=O,4.374
C-N,C=Cc1ccc2ccc([C]=O)cc2n1 + amino radical ([NH2]),4.271